Reaction energies, calculated (isolated molecules, 298.15 K, machine-learned potential, ±3 kJ/mol)

reaction: type, heat of reaction (kJ/mol)
C#CC1CC(NC(C)=O)OC1=O + O ⇌ C#CC1CC(N)OC1=O + CC(=O)O: hydrolysis of the C(=O)-N bond, 3
C#CC1CC(NC(C)=O)OC1=O + ClCl ⇌ C#CC1CC(Cl)(NC(C)=O)OC1=O + Cl: chlorination of a saturated carbon, -124
FC(F)(F)C1CCCC1C1CC1 + ClCl ⇌ FC(F)(F)C1(Cl)CCCC1C1CC1 + Cl: chlorination of a saturated carbon, -114
FC(F)(F)C1CCCC1C1CC1 + [H][H] ⇌ CC(C)C1CCCC1C(F)(F)F: opening of the three-membered ring with hydrogen, -155
C=CCOC(=O)c1cccc(Br)c1 + Cl ⇌ O=C(OCCCCl)c1cccc(Br)c1: addition of hydrogen chloride to the C=C bond, -69
C=CCOC(=O)c1cccc(Br)c1 + ClCl ⇌ C=CC(Cl)OC(=O)c1cccc(Br)c1 + Cl: chlorination of a saturated carbon, -123
CC(=O)Nc1nccc(Cc2ccccc2)n1 + O[N+](=O)[O-] ⇌ CC(=O)Nc1nc(Cc2ccccc2)cc([N+](=O)[O-])n1 + O: nitration of the aromatic ring with nitric acid, -115
CC(=O)Nc1nccc(Cc2ccccc2)n1 + ClCl ⇌ CC(=O)Nc1nc(Cl)cc(Cc2ccccc2)n1 + Cl: chlorination of the aromatic ring, -130